Bond dissociation enthalpy by substituent (computed, gas phase, 298.15 K, ±0.6 kcal/mol)

{"substituent": "cyano", "molecule": "CS(=O)(=O)c1cccc(S(=O)(=O)NCC#N)c1", "product": "CS(=O)(=O)c1cccc(S(=O)(=O)N[CH]C#N)c1 + [H]", "bond_dissociation_enthalpy_kcal_per_mol": 88.8}
{"substituent": "dimethylamino", "molecule": "CN(C)CNS(=O)(=O)c1cccc(S(C)(=O)=O)c1", "product": "CN(C)[CH]NS(=O)(=O)c1cccc(S(C)(=O)=O)c1 + [H]", "bond_dissociation_enthalpy_kcal_per_mol": 91.0}
{"substituent": "nitro", "molecule": "CS(=O)(=O)c1cccc(S(=O)(=O)NC[N+](=O)[O-])c1", "product": "CS(=O)(=O)c1cccc(S(=O)(=O)N[CH][N+](=O)[O-])c1 + [H]", "bond_dissociation_enthalpy_kcal_per_mol": 91.7}
{"substituent": "mercapto", "molecule": "CS(=O)(=O)c1cccc(S(=O)(=O)NCS)c1", "product": "CS(=O)(=O)c1cccc(S(=O)(=O)N[CH]S)c1 + [H]", "bond_dissociation_enthalpy_kcal_per_mol": 92.3}
{"substituent": "aminomethyl", "molecule": "CS(=O)(=O)c1cccc(S(=O)(=O)NCCN)c1", "product": "CS(=O)(=O)c1cccc(S(=O)(=O)N[CH]CN)c1 + [H]", "bond_dissociation_enthalpy_kcal_per_mol": 92.8}
{"substituent": "cyclopropyl", "molecule": "CS(=O)(=O)c1cccc(S(=O)(=O)NCC2CC2)c1", "product": "CS(=O)(=O)c1cccc(S(=O)(=O)N[CH]C2CC2)c1 + [H]", "bond_dissociation_enthalpy_kcal_per_mol": 93.5}
{"substituent": "methoxy", "molecule": "COCNS(=O)(=O)c1cccc(S(C)(=O)=O)c1", "product": "CO[CH]NS(=O)(=O)c1cccc(S(C)(=O)=O)c1 + [H]", "bond_dissociation_enthalpy_kcal_per_mol": 94.2}
{"substituent": "ethyl", "molecule": "CCCNS(=O)(=O)c1cccc(S(C)(=O)=O)c1", "product": "CC[CH]NS(=O)(=O)c1cccc(S(C)(=O)=O)c1 + [H]", "bond_dissociation_enthalpy_kcal_per_mol": 94.7}
{"substituent": "isopropyl", "molecule": "CC(C)CNS(=O)(=O)c1cccc(S(C)(=O)=O)c1", "product": "CC(C)[CH]NS(=O)(=O)c1cccc(S(C)(=O)=O)c1 + [H]", "bond_dissociation_enthalpy_kcal_per_mol": 95.2}
{"substituent": "hydroxymethyl", "molecule": "CS(=O)(=O)c1cccc(S(=O)(=O)NCCO)c1", "product": "CS(=O)(=O)c1cccc(S(=O)(=O)N[CH]CO)c1 + [H]", "bond_dissociation_enthalpy_kcal_per_mol": 95.3}
{"substituent": "chloro", "molecule": "CS(=O)(=O)c1cccc(S(=O)(=O)NCCl)c1", "product": "CS(=O)(=O)c1cccc(S(=O)(=O)N[CH]Cl)c1 + [H]", "bond_dissociation_enthalpy_kcal_per_mol": 96.4}
{"substituent": "bromo", "molecule": "CS(=O)(=O)c1cccc(S(=O)(=O)NCBr)c1", "product": "CS(=O)(=O)c1cccc(S(=O)(=O)N[CH]Br)c1 + [H]", "bond_dissociation_enthalpy_kcal_per_mol": 96.5}

{"substituent": "dimethylamino", "molecule": "CN(C)c1cccc(CN)c1", "product": "CN(C)c1c[c]cc(CN)c1 + [H]", "bond_dissociation_enthalpy_kcal_per_mol": 112.0}
{"substituent": "dihydroxyboryl", "molecule": "NCc1cccc(B(O)O)c1", "product": "NCc1c[c]cc(B(O)O)c1 + [H]", "bond_dissociation_enthalpy_kcal_per_mol": 112.1}
{"substituent": "mercapto", "molecule": "NCc1cccc(S)c1", "product": "NCc1c[c]cc(S)c1 + [H]", "bond_dissociation_enthalpy_kcal_per_mol": 112.3}
{"substituent": "amino", "molecule": "NCc1cccc(N)c1", "product": "NCc1c[c]cc(N)c1 + [H]", "bond_dissociation_enthalpy_kcal_per_mol": 112.3}
{"substituent": "4-aminophenyl", "molecule": "NCc1cccc(-c2ccc(N)cc2)c1", "product": "NCc1c[c]cc(-c2ccc(N)cc2)c1 + [H]", "bond_dissociation_enthalpy_kcal_per_mol": 112.3}
{"substituent": "phenyl", "molecule": "NCc1cccc(-c2ccccc2)c1", "product": "NCc1c[c]cc(-c2ccccc2)c1 + [H]", "bond_dissociation_enthalpy_kcal_per_mol": 112.4}
{"substituent": "H", "molecule": "aminomethylbenzene, NCc1ccccc1", "product": "NCc1c[c]ccc1 + [H]", "bond_dissociation_enthalpy_kcal_per_mol": 112.5}
{"substituent": "2-furyl", "molecule": "NCc1cccc(-c2ccco2)c1", "product": "NCc1c[c]cc(-c2ccco2)c1 + [H]", "bond_dissociation_enthalpy_kcal_per_mol": 112.5}
{"substituent": "hydroxy", "molecule": "NCc1cccc(O)c1", "product": "NCc1c[c]cc(O)c1 + [H]", "bond_dissociation_enthalpy_kcal_per_mol": 112.6}
{"substituent": "chloro", "molecule": "NCc1cccc(Cl)c1", "product": "NCc1c[c]cc(Cl)c1 + [H]", "bond_dissociation_enthalpy_kcal_per_mol": 112.6}
{"substituent": "fluoro", "molecule": "NCc1cccc(F)c1", "product": "NCc1c[c]cc(F)c1 + [H]", "bond_dissociation_enthalpy_kcal_per_mol": 112.9}
{"substituent": "nitro", "molecule": "NCc1cccc([N+](=O)[O-])c1", "product": "NCc1c[c]cc([N+](=O)[O-])c1 + [H]", "bond_dissociation_enthalpy_kcal_per_mol": 113.3}